Enthalpies of homolysis, computed (isolated molecules, 298.15 K, some bonds left out, machine-learned potential, ±2 kJ/mol):

c1ccc(CN2CCOC(C3CC3)C2)cc1:

bond: radicals formed | enthalpy of homolysis (kJ/mol)
- C-H: [c]1ccc(CN2CCOC(C3CC3)C2)cc1 + hydrogen atom, [H] | 471.7
- C-H: [c]1ccccc1CN1CCOC(C2CC2)C1 + hydrogen atom, [H] | 471.2
- C-H: [c]1cccc(CN2CCOC(C3CC3)C2)c1 + hydrogen atom, [H] | 470.5
- C-H: [CH]1CC1C1CN(Cc2ccccc2)CCO1 + hydrogen atom, [H] | 456.2
- C-H: c1ccc(CN2CCOC([C]3CC3)C2)cc1 + hydrogen atom, [H] | 451.1
- C-C: [CH]1CN(Cc2ccccc2)CCO1 + [CH]1CC1 | 411.2
- C-C: phenyl radical, [c]1ccccc1 + [CH2]N1CCOC(C2CC2)C1 | 408.9
- C-H: [CH]1CN(Cc2ccccc2)CC(C2CC2)O1 + hydrogen atom, [H] | 406.0
- C-H: c1ccc(CN2CCO[C](C3CC3)C2)cc1 + hydrogen atom, [H] | 395.9
- C-H: [CH]1COC(C2CC2)CN1Cc1ccccc1 + hydrogen atom, [H] | 392.2
- C-H: [CH]1C(C2CC2)OCCN1Cc1ccccc1 + hydrogen atom, [H] | 390.2
- C-H: [CH](c1ccccc1)N1CCOC(C2CC2)C1 + hydrogen atom, [H] | 354.6
- C-N: benzyl radical, [CH2]c1ccccc1 + C1COC(C2CC2)C[N]1 | 290.5

CS(=O)C(F)c1ccccc1:

- C-H: CS(=O)C(F)c1[c]cccc1 + hydrogen atom, [H] | 475.2
- C-H: CS(=O)C(F)c1cc[c]cc1 + hydrogen atom, [H] | 472.8
- C-H: CS(=O)C(F)c1c[c]ccc1 + hydrogen atom, [H] | 472.2
- C-C: CS(=O)[CH]F + phenyl radical, [c]1ccccc1 | 442.0
- C-H: [CH2]S(=O)C(F)c1ccccc1 + hydrogen atom, [H] | 425.3
- C-F: CS(=O)[CH]c1ccccc1 + fluorine atom, [F] | 420.5
- C-H: CS(=O)[C](F)c1ccccc1 + hydrogen atom, [H] | 380.8
- C-S: methyl radical, [CH3] + O=[S]C(F)c1ccccc1 | 234.6
- C-S: C[S]=O + F[CH]c1ccccc1 | 171.3

C=COCC=Cc1ccc([N+](=O)[O-])cc1:

- C-C: [CH]=CCOC=C + O=[N+]([O-])c1cc[c]cc1 | 493.7
- C-H: C=COCC=Cc1c[c]c([N+](=O)[O-])cc1 + hydrogen atom, [H] | 483.4
- C-H: C=COCC=Cc1[c]cc([N+](=O)[O-])cc1 + hydrogen atom, [H] | 473.4
- C-H: [CH]=COCC=Cc1ccc([N+](=O)[O-])cc1 + hydrogen atom, [H] | 472.2
- C-H: C=[C]OCC=Cc1ccc([N+](=O)[O-])cc1 + hydrogen atom, [H] | 460.2
- C-H: C=COC[C]=Cc1ccc([N+](=O)[O-])cc1 + hydrogen atom, [H] | 458.9
- C-H: C=COCC=[C]c1ccc([N+](=O)[O-])cc1 + hydrogen atom, [H] | 432.7
- C-O: vinyl radical, [CH]=C + [O]CC=Cc1ccc([N+](=O)[O-])cc1 | 422.5
- C-C: [CH2]OC=C + [CH]=Cc1ccc([N+](=O)[O-])cc1 | 416.0
- C-H: C=CO[CH]C=Cc1ccc([N+](=O)[O-])cc1 + hydrogen atom, [H] | 324.9
- C-N: C=COCC=Cc1cc[c]cc1 + O=[N+][O-] | 310.7
- C-O: C=C[O] + [CH2]C=Cc1ccc([N+](=O)[O-])cc1 | 190.9

C#CCOC(=O)C(O)C(C)(C)C:

- C-H: [C]#CCOC(=O)C(O)C(C)(C)C + hydrogen atom, [H] | 559.7
- C-C: [C]#C + [CH2]OC(=O)C(O)C(C)(C)C | 509.0
- O-H: C#CCOC(=O)C([O])C(C)(C)C + hydrogen atom, [H] | 456.1
- C-H: C#CCOC(=O)C(O)C([CH2])(C)C + hydrogen atom, [H] | 429.4
- C-O: C#CC[O] + CC(C)(C)C(O)[C]=O | 419.6
- C-C: C#CCO[C]=O + CC(C)(C)[CH]O | 379.8
- C-O: C#CCOC(=O)[CH]C(C)(C)C + hydroxyl radical, [OH] | 378.0
- C-H: C#C[CH]OC(=O)C(O)C(C)(C)C + hydrogen atom, [H] | 368.9
- C-C: C#CCOC(=O)C(O)[C](C)C + methyl radical, [CH3] | 362.9
- C-H: C#CCOC(=O)[C](O)C(C)(C)C + hydrogen atom, [H] | 357.0
- C-C: C#CCOC(=O)[CH]O + tert-butyl radical, C[C](C)C | 304.2

C=CN1CCOC(C)C1:

- C-H: [CH]=CN1CCOC(C)C1 + hydrogen atom, [H] | 470.4
- C-H: C=[C]N1CCOC(C)C1 + hydrogen atom, [H] | 449.6
- C-H: [CH2]C1CN(C=C)CCO1 + hydrogen atom, [H] | 430.8
- C-H: C=CN1C[CH]OC(C)C1 + hydrogen atom, [H] | 407.5
- C-N: vinyl radical, [CH]=C + CC1C[N]CCO1 | 403.8
- C-H: C=CN1CCO[C](C)C1 + hydrogen atom, [H] | 401.5
- C-H: C=CN1[CH]C(C)OCC1 + hydrogen atom, [H] | 385.9
- C-H: C=CN1[CH]COC(C)C1 + hydrogen atom, [H] | 385.7
- C-C: C=CN1C[CH]OCC1 + methyl radical, [CH3] | 376.0

CSC1CCCC1O:

- O-H: CSC1CCCC1[O] + hydrogen atom, [H] | 446.6
- C-H: CSC1CC[CH]C1O + hydrogen atom, [H] | 413.0
- C-H: CSC1C[CH]CC1O + hydrogen atom, [H] | 405.7
- C-H: CSC1[CH]CCC1O + hydrogen atom, [H] | 404.6
- C-O: CSC1[CH]CCC1 + hydroxyl radical, [OH] | 398.2
- C-H: [CH2]SC1CCCC1O + hydrogen atom, [H] | 394.2
- C-H: CSC1CCC[C]1O + hydrogen atom, [H] | 387.0
- C-H: CS[C]1CCCC1O + hydrogen atom, [H] | 385.3
- C-S: methyl radical, [CH3] + OC1CCCC1[S] | 309.7
- C-S: C[S] + OC1[CH]CCC1 | 305.2

CCC1OCCCS1:

- C-H: [CH2]CC1OCCCS1 + hydrogen atom, [H] | 425.2
- C-H: CCC1OC[CH]CS1 + hydrogen atom, [H] | 417.4
- C-H: C[CH]C1OCCCS1 + hydrogen atom, [H] | 415.2
- C-H: CCC1OCC[CH]S1 + hydrogen atom, [H] | 390.6
- C-H: CC[C]1OCCCS1 + hydrogen atom, [H] | 385.0
- C-C: methyl radical, [CH3] + [CH2]C1OCCCS1 | 378.3
- C-C: ethyl radical, [CH2]C + [CH]1OCCCS1 | 352.7